**Bonds broken and formed, calculated (gas phase, 298.15 K, bond dissociation enthalpies in kJ/mol, from a machine-learned potential, ±2 kJ/mol)**

NCOC(=O)c1cccc(Cc2ccccc2)c1 + ClCl (chlorine) → NC(Cl)OC(=O)c1cccc(Cc2ccccc2)c1 + Cl (hydrogen chloride); broken C-H in NCOC(=O)c1cccc(Cc2ccccc2)c1 405, Cl-Cl in ClCl (chlorine) 242; formed C-Cl in NC(Cl)OC(=O)c1cccc(Cc2ccccc2)c1 343, H-Cl in Cl (hydrogen chloride) 431; ΔH 647 - 774 = -127 kJ/mol

ClC12CCC1COC2 + N (ammonia) → NCl + C1CC2COCC12; broken Cl-C in ClC12CCC1COC2 380, N-H in N (ammonia) 449; formed Cl-N in NCl 256, C-H in C1CC2COCC12 433; ΔH 829 - 689 = 140 kJ/mol